Conformers of CC(F)(F)[C@H]1OCN[C@H]1C(F)F (computed, isolated molecules, atoms numbered as in the SMILES, hydrogens last, ±0.1 kcal/mol)

conformer: shape, relative energy (kcal/mol)
1: C1-C2-C5-O6 58°; N8-C9-C10-F11 43°, 0.00
2: C1-C2-C5-O6 59°; N8-C9-C10-F11 -74°, 1.06
3: C1-C2-C5-O6 47°; N8-C9-C10-F11 -65°, 1.75
4: C1-C2-C5-O6 -54°; N8-C9-C10-F11 -59°, 1.94
5: C1-C2-C5-O6 162°; N8-C9-C10-F11 -60°, 2.13